# Bonds broken and formed, calculated (gas phase, 298.15 K, bond dissociation enthalpies in kJ/mol, machine-learned potential, ±3 kJ/mol)

CC(=O)c1cccc(CCC(=O)O)c1 + hydrogen fluoride (F) → CC(=O)c1cccc(CF)c1 + acetic acid (CC(=O)O): ΔH 56.1 kJ/mol
  broken: C-C in CC(=O)c1cccc(CCC(=O)O)c1 313.4, F-H in hydrogen fluoride (F) 570.3
  formed: C-F in CC(=O)c1cccc(CF)c1 415.0, C-H in acetic acid (CC(=O)O) 412.6

CC(C)(C)c1cccc(COC(F)(F)F)c1 + methane (C) → Cc1cccc(C(C)(C)C)c1 + COC(F)(F)F: ΔH 15.5 kJ/mol
  broken: C-C in CC(C)(C)c1cccc(COC(F)(F)F)c1 429.2, C-H in methane (C) 438.0
  formed: C-C in Cc1cccc(C(C)(C)C)c1 430.0, C-H in COC(F)(F)F 421.7

CC(C)Cc1cccc(ON=O)c1 + hydrogen peroxide (OO) → CC(C)Cc1cccc(OO)c1 + O=NO: ΔH -9.3 kJ/mol
  broken: O-N in CC(C)Cc1cccc(ON=O)c1 82.2, O-O in hydrogen peroxide (OO) 209.5
  formed: O-O in CC(C)Cc1cccc(OO)c1 93.5, N-O in O=NO 207.5